Bonds broken and formed, computed (gas phase, 298.15 K, bond dissociation enthalpies in kJ/mol, ±3 kJ/mol)

Cc1ccc(-c2cccc(CC(F)(F)F)c2)cc1 + Cl -> Cc1ccc(-c2cccc(Cl)c2)cc1 + CC(F)(F)F
Broken: C-C in Cc1ccc(-c2cccc(CC(F)(F)F)c2)cc1 442.0, Cl-H in Cl 431.1
Formed: C-Cl in Cc1ccc(-c2cccc(Cl)c2)cc1 405.5, C-H in CC(F)(F)F 444.0
ΔH = 873.1 - 849.5 = 23.6 kJ/mol